**Calculated reaction energies (gas phase, 298.15 K, from a machine-learned potential, ±0.9 kcal/mol)**

{"reaction": "CN=C(C)c1ccc(C(N)=O)c([N+](=O)[O-])c1 + water (O) ⇌ CC(=O)c1ccc(C(N)=O)c([N+](=O)[O-])c1 + methylamine (CN)", "type": "reverse of the imine formation with methylamine", "reaction_enthalpy_kcal_per_mol": 1.2, "gibbs_energy_of_reaction_kcal_per_mol": 0.0, "log10_k": 0.0}
{"reaction": "CC(=O)c1ccc(C(=O)O)c([N+](=O)[O-])c1 + ammonia (N) ⇌ CC(=O)c1ccc(C(N)=O)c([N+](=O)[O-])c1 + water (O)", "type": "reverse of the hydrolysis of the C(=O)-N bond", "reaction_enthalpy_kcal_per_mol": -2.2, "gibbs_energy_of_reaction_kcal_per_mol": -2.4, "log10_k": 1.8}
{"reaction": "CC(=O)c1cc([N+](=O)[O-])c(C(N)=O)cc1[N+](=O)[O-] + water (O) ⇌ CC(=O)c1ccc(C(N)=O)c([N+](=O)[O-])c1 + nitric acid (O[N+](=O)[O-])", "type": "reverse of the nitration of the aromatic ring with nitric acid", "reaction_enthalpy_kcal_per_mol": 21.0, "gibbs_energy_of_reaction_kcal_per_mol": 19.7, "log10_k": -14.4}
{"reaction": "acetaldehyde (CC=O) + Cc1ccc(C(N)=O)c([N+](=O)[O-])c1 ⇌ CC(=O)c1ccc(C(N)=O)c([N+](=O)[O-])c1 + methane (C)", "type": "reverse of the exchange of groups with methane", "reaction_enthalpy_kcal_per_mol": -9.0, "gibbs_energy_of_reaction_kcal_per_mol": -6.1, "log10_k": 4.4}
{"reaction": "CC(=O)c1ccc(C(N)=O)c([N+](=O)[O-])c1[N+](=O)[O-] + water (O) ⇌ CC(=O)c1ccc(C(N)=O)c([N+](=O)[O-])c1 + nitric acid (O[N+](=O)[O-])", "type": "reverse of the nitration of the aromatic ring with nitric acid", "reaction_enthalpy_kcal_per_mol": 16.0, "gibbs_energy_of_reaction_kcal_per_mol": 14.5, "log10_k": -10.6}
{"reaction": "CC(=O)c1ccc(C(N)=O)c([N+](=O)[O-])c1Cl + hydrogen chloride (Cl) ⇌ CC(=O)c1ccc(C(N)=O)c([N+](=O)[O-])c1 + chlorine (ClCl)", "type": "reverse of the chlorination of the aromatic ring", "reaction_enthalpy_kcal_per_mol": 21.2, "gibbs_energy_of_reaction_kcal_per_mol": 20.5, "log10_k": -15.0}
{"reaction": "CC(=NO)c1ccc(C(N)=O)c([N+](=O)[O-])c1 + water (O) ⇌ CC(=O)c1ccc(C(N)=O)c([N+](=O)[O-])c1 + hydroxylamine (NO)", "type": "reverse of the oxime formation", "reaction_enthalpy_kcal_per_mol": 10.6, "gibbs_energy_of_reaction_kcal_per_mol": 9.1, "log10_k": -6.7}
{"reaction": "COC(C)(O)c1ccc(C(N)=O)c([N+](=O)[O-])c1 ⇌ CC(=O)c1ccc(C(N)=O)c([N+](=O)[O-])c1 + methanol (CO)", "type": "reverse of the addition of methanol to the carbonyl group", "reaction_enthalpy_kcal_per_mol": 8.2, "gibbs_energy_of_reaction_kcal_per_mol": -5.1, "log10_k": 3.8}
{"reaction": "O=C(NCc1ccccc1)NC(=O)OCCl + hydrogen chloride (Cl) ⇌ COC(=O)NC(=O)NCc1ccccc1 + chlorine (ClCl)", "type": "reverse of the chlorination of a saturated carbon", "reaction_enthalpy_kcal_per_mol": 27.8, "gibbs_energy_of_reaction_kcal_per_mol": 26.9, "log10_k": -19.7}
{"reaction": "COC(=O)NC(=O)O + aminomethylbenzene (NCc1ccccc1) ⇌ COC(=O)NC(=O)NCc1ccccc1 + water (O)", "type": "reverse of the hydrolysis of the C(=O)-N bond", "reaction_enthalpy_kcal_per_mol": -8.8, "gibbs_energy_of_reaction_kcal_per_mol": -6.7, "log10_k": 4.9}
{"reaction": "COC(=O)NC(=O)NCc1ccccc1Cl + hydrogen chloride (Cl) ⇌ COC(=O)NC(=O)NCc1ccccc1 + chlorine (ClCl)", "type": "reverse of the chlorination of the aromatic ring", "reaction_enthalpy_kcal_per_mol": 29.4, "gibbs_energy_of_reaction_kcal_per_mol": 28.6, "log10_k": -21.0}
{"reaction": "COC(=O)NC(=O)NC(Cl)c1ccccc1 + hydrogen chloride (Cl) ⇌ COC(=O)NC(=O)NCc1ccccc1 + chlorine (ClCl)", "type": "reverse of the chlorination of a saturated carbon", "reaction_enthalpy_kcal_per_mol": 29.7, "gibbs_energy_of_reaction_kcal_per_mol": 29.3, "log10_k": -21.5}
{"reaction": "COC(=O)O + NC(=O)NCc1ccccc1 ⇌ COC(=O)NC(=O)NCc1ccccc1 + water (O)", "type": "reverse of the hydrolysis of the C(=O)-N bond", "reaction_enthalpy_kcal_per_mol": -6.3, "gibbs_energy_of_reaction_kcal_per_mol": -4.2, "log10_k": 3.1}
{"reaction": "methanol (CO) + O=C(O)NC(=O)NCc1ccccc1 ⇌ COC(=O)NC(=O)NCc1ccccc1 + water (O)", "type": "reverse of the hydrolysis of the C(=O)-O bond", "reaction_enthalpy_kcal_per_mol": -4.8, "gibbs_energy_of_reaction_kcal_per_mol": -3.6, "log10_k": 2.7}
{"reaction": "COC(=O)NC(=O)NCc1ccccc1[N+](=O)[O-] + water (O) ⇌ COC(=O)NC(=O)NCc1ccccc1 + nitric acid (O[N+](=O)[O-])", "type": "reverse of the nitration of the aromatic ring with nitric acid", "reaction_enthalpy_kcal_per_mol": 28.0, "gibbs_energy_of_reaction_kcal_per_mol": 26.1, "log10_k": -19.1}
{"reaction": "COC(=O)NC(=O)NCc1ccc([N+](=O)[O-])cc1 + water (O) ⇌ COC(=O)NC(=O)NCc1ccccc1 + nitric acid (O[N+](=O)[O-])", "type": "reverse of the nitration of the aromatic ring with nitric acid", "reaction_enthalpy_kcal_per_mol": 26.3, "gibbs_energy_of_reaction_kcal_per_mol": 24.8, "log10_k": -18.2}